Distorted molecules: calculated positions (Å), relaxed positions (Å), forces (eV/Å, ±0.009) and work on the way back, half of force times distance (eV); atoms in the order of the SMILES, hydrogens last

**N#C[C@H](CC(=O)O)c1ccc(C(F)(F)F)cc1**

atom x y z x0 y0 z0 Fx Fy Fz work
N1 -0.510 0.005 -4.094 -0.534 0.011 -4.057 -1.012 -0.580 3.283 0.071
C2 -0.836 -0.179 -2.963 -0.841 -0.165 -2.957 1.151 0.683 -2.729 -0.006
C3 -1.226 -0.332 -1.540 -1.240 -0.346 -1.557 -1.972 -1.615 -1.298 0.036
C4 -2.277 0.745 -1.202 -2.250 0.747 -1.179 1.390 0.199 0.793 0.028
C5 -2.938 0.405 0.096 -2.965 0.411 0.102 -0.908 1.139 -0.367 0.015
O6 -3.080 -0.697 0.514 -3.091 -0.696 0.555 -0.005 -1.073 0.686 0.014
O7 -3.486 1.505 0.668 -3.487 1.506 0.676 0.760 0.145 -0.862 -0.004
C8 -0.088 -0.377 -0.612 -0.032 -0.336 -0.640 3.485 3.596 -1.571 0.193
C9 1.016 0.583 -0.836 1.006 0.570 -0.846 -1.725 -1.039 -0.069 0.016
C10 2.086 0.610 0.036 2.091 0.604 0.019 0.031 0.300 -0.775 0.006
C11 2.167 -0.282 1.091 2.141 -0.275 1.094 -1.602 -0.248 -0.310 0.019
C12 3.280 -0.192 2.036 3.288 -0.224 2.058 1.377 -0.407 1.647 0.030
F13 3.613 -1.410 2.501 3.616 -1.441 2.504 -0.239 0.066 0.118 -0.001
F14 2.963 0.555 3.148 2.992 0.516 3.135 0.374 -0.430 -1.191 0.022
F15 4.429 0.293 1.515 4.383 0.309 1.508 -0.965 0.286 0.167 0.024
C16 1.101 -1.184 1.293 1.111 -1.184 1.306 2.124 -0.188 1.683 0.022
C17 0.043 -1.211 0.434 0.026 -1.214 0.440 -1.780 -1.409 0.644 0.019
H18 -1.741 -1.339 -1.494 -1.741 -1.311 -1.475 0.355 1.015 0.004 0.014
H19 -3.029 0.856 -1.956 -3.013 0.842 -1.955 -0.389 -0.065 -0.477 -0.003
H20 -1.767 1.703 -1.079 -1.762 1.716 -1.087 -0.115 0.038 -0.164 0.001
H21 -3.983 1.237 1.429 -3.960 1.207 1.464 -0.413 -0.397 0.732 0.014
H22 1.006 1.268 -1.704 0.980 1.238 -1.698 -0.127 -0.529 0.611 0.011
H23 2.881 1.312 -0.165 2.900 1.300 -0.150 0.115 0.007 0.160 0.002
H24 1.148 -1.889 2.153 1.161 -1.872 2.138 -0.075 0.657 -0.847 0.011
H25 -0.784 -1.888 0.614 -0.780 -1.914 0.606 0.168 -0.151 0.137 0.002

Sum of the work: 0.556 eV. Energy above the relaxed shape: 0.563 eV

**O=C(CBr)c1ccc(Cl)cc1**

atom x y z x0 y0 z0 Fx Fy Fz work
O1 0.832 0.544 -2.597 0.826 0.539 -2.589 -0.832 -0.383 0.831 0.007
C2 -0.022 0.158 -1.807 -0.030 0.158 -1.819 0.164 -0.009 -0.198 0.001
C3 -1.378 -0.304 -2.317 -1.366 -0.291 -2.371 0.858 0.317 -3.014 0.089
Br4 -2.707 1.026 -1.986 -2.718 1.053 -1.996 -0.396 0.372 0.192 0.006
C5 0.193 0.095 -0.337 0.216 0.093 -0.352 2.082 0.457 -0.394 0.026
C6 1.501 0.436 0.146 1.480 0.466 0.114 -0.772 0.760 -1.923 0.050
C7 1.770 0.396 1.466 1.782 0.397 1.463 1.049 -0.226 1.155 0.004
C8 0.813 -0.085 2.350 0.807 -0.045 2.351 0.463 0.555 1.157 0.010
Cl9 1.150 -0.140 4.052 1.179 -0.136 4.036 0.195 -0.029 -0.116 0.004
C10 -0.429 -0.398 1.944 -0.457 -0.414 1.913 -2.364 -0.742 -1.295 0.059
C11 -0.747 -0.316 0.560 -0.747 -0.344 0.556 -0.677 -0.718 0.939 0.008
H12 -1.748 -1.248 -1.979 -1.719 -1.219 -1.932 -0.004 -0.435 0.524 0.006
H13 -1.267 -0.354 -3.460 -1.292 -0.369 -3.448 -0.237 0.030 1.751 0.013
H14 2.227 0.852 -0.571 2.216 0.802 -0.602 -0.428 -0.460 0.411 0.007
H15 2.730 0.684 1.877 2.757 0.678 1.832 -0.016 0.020 -0.190 0.004
H16 -1.225 -0.736 2.617 -1.197 -0.747 2.624 0.606 0.181 -0.108 0.007
H17 -1.731 -0.649 0.218 -1.738 -0.617 0.222 0.310 0.309 0.277 0.004

Sum of the work: 0.307 eV. Energy above the relaxed shape: 0.310 eV